# Calculated tautomers (isolated molecules, 298.15 K, ±0.018 to 0.04 eV)

tautomer A: tautomer B, ΔH (A to B) (eV), ΔG (A to B) (eV)
C=CC1=CC=CC(=S)C1: C=Cc1cccc(S)c1, -0.931, -0.953
O=S(=O)(NC=C(O)O)c1cccc(F)c1: O=C(O)CNS(=O)(=O)c1cccc(F)c1, -0.841, -0.857
C=CCOC(O)=Cc1ccco1: C=CCOC(=O)Cc1ccco1, -0.801, -0.824
NC(=O)CS(=O)(=O)NC=CO: NC(=O)CS(=O)(=O)NCC=O, -0.102, -0.142
N=C(O)CS(=O)(=O)NCC=O: NC(=O)CS(=O)(=O)NCC=O, -0.577, -0.585
NC(O)=CS(=O)(=O)NC=CO: NC(=O)CS(=O)(=O)NCC=O, -0.771, -0.808
NC(O)=CS(=O)(=O)NCC=O: NC(=O)CS(=O)(=O)NCC=O, -0.627, -0.646
COCc1ccc2c(n1)NCCCC2NCC(N=O)NN: COCc1ccc2c(n1)NCCCC2NCC(=NO)NN, -1.020, -0.972
COCC1=CC=C2C(=NCCCC2NCC(=NO)NN)N1: COCc1ccc2c(n1)NCCCC2NCC(=NO)NN, -0.641, -0.607
COCC1=CC=C2C(=NCCCC2NCC(N=O)NN)N1: COCc1ccc2c(n1)NCCCC2NCC(=NO)NN, -1.672, -1.610
COCC1=CC=C2C(=NCCCC2NCC(=NN)NO)N1: COCc1ccc2c(n1)NCCCC2NCC(=NO)NN, -0.847, -0.846
CC#CC1CCC(O)=N1: CC#CC1CCC(=O)N1, -0.510, -0.512
CC#CC1CC=C(O)N1: CC#CC1CCC(=O)N1, -1.147, -1.143